Vibrations of CCBCC=O, C4H9BO, calculated (gas phase, harmonic)

Vibrational wavenumbers, cm⁻¹: 53, 66, 118, 164, 240, 284, 450, 520, 552, 580, 809, 863, 904, 962, 981, 1039, 1072, 1108, 1153, 1173, 1268, 1284, 1346, 1410, 1419, 1425, 1428, 1510, 1517, 1778, 2590, 2921, 2970, 2995, 3025, 3039, 3109, 3114, 3117
Zero-point energy: 3.370 eV
Entropy at 298.15 K (vibrations below 60 cm^-1 counted as 60): 367.3 J/(mol K)
Rotational constants (GHz): 8.959, 1.491, 1.389